A distorted molecule: calculated positions (Å) and forces (kcal/mol/Å, ±0.2); atoms in the order of the SMILES, hydrogens last

**C=C(C)c1ccc(C(F)F)cc1**

Energy above the relaxed shape: 79.1 kcal/mol

atom x y z Fx Fy Fz
C1 -0.009 -3.008 0.499 -115.4 -72.9 116.5
C2 -0.719 -1.918 0.909 145.7 17.3 -105.8
C3 -1.731 -1.738 1.855 -74.3 -66.0 40.5
C4 -0.083 -0.719 0.252 -36.9 76.9 -53.7
C5 0.358 -0.587 -1.192 -11.6 53.8 124.4
C6 0.851 0.650 -1.736 22.7 -162.0 -45.5
C7 0.771 1.724 -1.039 -53.5 128.8 145.4
C8 1.251 3.052 -1.538 90.9 -152.4 -52.7
F9 1.095 2.985 -2.862 -4.7 6.9 -59.3
F10 0.680 4.034 -1.132 -100.6 151.2 76.0
C11 0.125 1.768 0.321 2.0 -26.4 -13.9
C12 -0.298 0.532 0.919 32.6 38.0 -34.5
H13 0.798 -3.082 -0.120 41.1 5.4 -35.0
H14 -0.378 -4.036 1.065 26.9 52.7 -40.3
H15 -1.530 -1.289 2.824 12.0 -3.6 -1.8
H16 -2.059 -2.826 1.964 -1.6 30.5 18.5
H17 -2.608 -1.241 1.471 -3.4 9.4 -8.4
H18 0.504 -1.516 -1.546 11.1 -61.3 -53.0
H19 1.520 0.494 -2.609 -23.5 16.9 5.9
H20 2.301 3.162 -1.406 28.7 0.0 9.8
H21 -0.068 2.739 0.911 13.1 -36.9 -31.2
H22 -0.713 0.612 1.917 -1.1 -6.2 -1.9